Conformers (calculated, isolated molecules, atoms numbered as in the SMILES, hydrogens last, ±0.1 kcal/mol):

C=C[C@H]1CN[C@]2(N)CC[C@@H](NN)[C@H](NC)[C@@]12NO:

conformer	shape	energy above the lowest (kcal/mol)
1	C1-C2-C3-C4 117°; N5-C6-N7-H26 -83°; C9-C10-N11-N12 70°; C10-N11-N12-H34 -92°; C10-C13-N14-C15 111°; N5 on C6 equatorial; N7 on C6 axial; N11 on C10 equatorial; N14 on C13 equatorial; N17 on C16 axial; C3 on C16 equatorial; hydrogen bond O18-H···N14 1.93 Å	0.00
2	C1-C2-C3-C4 114°; N5-C6-N7-H26 -178°; C9-C10-N11-N12 -64°; C10-N11-N12-H34 -85°; C10-C13-N14-C15 122°; N5 on C6 equatorial; N7 on C6 axial; N11 on C10 equatorial; N14 on C13 equatorial; N17 on C16 axial; C3 on C16 equatorial; hydrogen bond N17-H···N14 2.25 Å; hydrogen bond O18-H···N5 2.01 Å	0.09
3	C1-C2-C3-C4 -112°; N5-C6-N7-H26 -71°; C9-C10-N11-N12 -150°; C10-N11-N12-H34 80°; C10-C13-N14-C15 152°; N5 on C6 equatorial; N7 on C6 axial; N11 on C10 equatorial; N14 on C13 equatorial; N17 on C16 axial; C3 on C16 equatorial; hydrogen bond O18-H···N14 1.86 Å	0.54
4	C1-C2-C3-C4 128°; N5-C6-N7-H26 -168°; C9-C10-N11-N12 -166°; C10-N11-N12-H34 83°; C10-C13-N14-C15 71°; hydrogen bond O18-H···N14 2.05 Å	1.16
5	C1-C2-C3-C4 129°; N5-C6-N7-H26 -169°; C9-C10-N11-N12 -165°; C10-N11-N12-H34 -157°; C10-C13-N14-C15 85°; hydrogen bond O18-H···N14 1.89 Å	2.86

C=C[C@H]1CN[C@]2(N)CC[C@@H](NN)[C@@H](NC)[C@]12NO:

conformer	shape	energy above the lowest (kcal/mol)
1	C1-C2-C3-C4 132°; N5-C6-N7-H26 -170°; C9-C10-N11-N12 -172°; C10-N11-N12-H34 -29°; C10-C13-N14-C15 -105°; N5 on C6 equatorial; N7 on C6 axial; N11 on C10 equatorial; N14 on C13 axial; N17 on C16 equatorial; C3 on C16 axial; hydrogen bond O18-H···N5 1.87 Å	0.00
2	C1-C2-C3-C4 118°; N5-C6-N7-H26 -165°; C9-C10-N11-N12 -58°; C10-N11-N12-H34 -152°; C10-C13-N14-C15 -102°; N5 on C6 axial; N7 on C6 equatorial; N11 on C10 axial; N14 on C13 equatorial; N17 on C16 axial; C3 on C16 equatorial; hydrogen bond O18-H···N14 1.80 Å	1.55
3	C1-C2-C3-C4 -3°; N5-C6-N7-H26 55°; C9-C10-N11-N12 -56°; C10-N11-N12-H34 -153°; C10-C13-N14-C15 -103°; N5 on C6 axial; N7 on C6 equatorial; N11 on C10 axial; N14 on C13 equatorial; N17 on C16 axial; C3 on C16 equatorial; hydrogen bond O18-H···N14 1.80 Å	2.39
4	C1-C2-C3-C4 3°; N5-C6-N7-H26 68°; C9-C10-N11-N12 -90°; C10-N11-N12-H34 -157°; C10-C13-N14-C15 -80°; hydrogen bond N7-H···O18 2.18 Å; hydrogen bond N11-H···N7 2.09 Å	4.17

C=C[C@H]1CN[C@H]2[C@@H](CS[C@@]34CCCC[C@H]3CCCC4)C[C@@H]2C1:

conformer	shape	energy above the lowest (kcal/mol)
1	C1-C2-C3-C4 120°; C6-C7-C8-S9 -70°; C7-C8-S9-C10 -169°; C8-S9-C10-C11 72°	0.00
2	C1-C2-C3-C4 130°; C6-C7-C8-S9 172°; C7-C8-S9-C10 178°; C8-S9-C10-C11 -83°	3.30
3	C1-C2-C3-C4 -131°; C6-C7-C8-S9 -67°; C7-C8-S9-C10 -58°; C8-S9-C10-C11 86°	4.56

C=C[C@H]1CN[C@H]2C[C@H](C(C)(C)CC)S[C@H]12:

conformer	shape	energy above the lowest (kcal/mol)
1	C1-C2-C3-C4 -125°; C7-C8-C9-C10 67°; C8-C9-C12-C13 -55°	0.00
2	C1-C2-C3-C4 120°; C7-C8-C9-C10 -57°; C8-C9-C12-C13 54°	0.06
3	C1-C2-C3-C4 121°; C7-C8-C9-C10 -175°; C8-C9-C12-C13 177°	0.27
4	C1-C2-C3-C4 -127°; C7-C8-C9-C10 -177°; C8-C9-C12-C13 54°	0.37
5	C1-C2-C3-C4 9°; C7-C8-C9-C10 -54°; C8-C9-C12-C13 -55°	0.84

C=C[C@H]1CN[C@H]2C[C@H](C(C)(C)CC)S[C@@H]12:

conformer	shape	energy above the lowest (kcal/mol)
1	C1-C2-C3-C4 119°; C7-C8-C9-C10 66°; C8-C9-C12-C13 -54°	0.00
2	C1-C2-C3-C4 120°; C7-C8-C9-C10 -180°; C8-C9-C12-C13 55°	0.36
3	C1-C2-C3-C4 119°; C7-C8-C9-C10 67°; C8-C9-C12-C13 -173°	0.98
4	C1-C2-C3-C4 120°; C7-C8-C9-C10 -178°; C8-C9-C12-C13 174°	1.51
5	C1-C2-C3-C4 10°; C7-C8-C9-C10 179°; C8-C9-C12-C13 56°	1.76

C=C[C@H]1CN[C@H]2C[C@@H](C(C)(C)CC)S[C@@H]12:

conformer	shape	energy above the lowest (kcal/mol)
1	C1-C2-C3-C4 118°; C7-C8-C9-C10 -62°; C8-C9-C12-C13 175°	0.00
2	C1-C2-C3-C4 8°; C7-C8-C9-C10 -67°; C8-C9-C12-C13 53°	0.20
3	C1-C2-C3-C4 117°; C7-C8-C9-C10 57°; C8-C9-C12-C13 55°	0.51
4	C1-C2-C3-C4 8°; C7-C8-C9-C10 61°; C8-C9-C12-C13 -56°	0.63
5	C1-C2-C3-C4 12°; C7-C8-C9-C10 55°; C8-C9-C12-C13 54°	1.42